# Calculated dissociation curves (isolated molecules, molecules kept rigid in the shapes that they have in contact, zero with the same shapes far apart, machine-learned potential, ±0.1 kcal/mol)

## C[P@@H]CO and methanol, CO, P···H

distance (Å)	energy (kcal/mol)
2.17	-4.5
2.37	-7.8
2.57	-8.6
2.77	-8.2
2.97	-7.1
3.27	-5.4
3.57	-3.9
4.07	-2.2
4.57	-1.2
5.57	-0.4
6.57	-0.2
8.57	0.0

## COC[SiH3] and phenol, Oc1ccccc1, O···H

distance (Å)	energy (kcal/mol)
1.41	-2.8
1.61	-7.7
1.81	-8.8
2.01	-8.2
2.21	-7.2
2.51	-5.5
2.81	-4.1
3.31	-2.6
3.81	-1.6
4.81	-0.8
5.81	-0.4
7.81	-0.1

## 2-butanone, CCC(C)=O and hydrogen chloride, Cl, O···Cl

distance (Å)	energy (kcal/mol)
2.77	-2.7
2.97	-6.1
3.17	-6.9
3.37	-6.5
3.57	-5.6
3.87	-4.3
4.17	-3.2
4.67	-2.0
5.17	-1.3
6.17	-0.6
7.17	-0.3
9.17	-0.1

## O=C1NC[C@@H]1F and acetylene, C#C, N···C

distance (Å)	energy (kcal/mol)
2.81	-2.7
3.01	-4.6
3.21	-5.1
3.41	-4.8
3.61	-4.3
3.91	-3.4
4.21	-2.6
4.71	-1.6
5.21	-1.0
6.21	-0.4
7.21	-0.2
9.21	-0.1

## C[C@@H](N)CCl and hydrogen fluoride, F, N···H

distance (Å)	energy (kcal/mol)
1.25	-3.2
1.45	-12.9
1.65	-14.9
1.85	-13.9
2.05	-11.9
2.35	-8.8
2.65	-6.3
3.15	-3.5
3.65	-2.0
4.65	-0.8
5.65	-0.3
7.65	-0.1

## C1COCO1 and acetylene, C#C, O···C

distance (Å)	energy (kcal/mol)
2.75	-1.0
2.95	-3.1
3.15	-3.6
3.35	-3.4
3.55	-2.9
3.85	-2.1
4.15	-1.5
4.65	-0.9
5.15	-0.5
6.15	-0.2
7.15	-0.1
9.15	0.0